Calculated electron affinities of radicals (gas phase, 298.15 K, ±2 kJ/mol):

radical                                  anion                                     electron affinity (kJ/mol)
[CH2]S(=O)(=O)C1CC(=O)N([N+](=O)[O-])C1  [CH2-]S(=O)(=O)C1CC(=O)N([N+](=O)[O-])C1  300
CS(=O)(=O)[C]1CC(=O)N([N+](=O)[O-])C1    CS(=O)(=O)[C-]1CC(=O)N([N+](=O)[O-])C1    277
CS(=O)(=O)C1[CH]C(=O)N([N+](=O)[O-])C1   CS(=O)(=O)C1[CH-]C(=O)N([N+](=O)[O-])C1   315
[CH2]C(=O)c1cc(C=C)ccn1                  C=Cc1ccnc(C([CH2-])=O)c1                  199